Bonds broken and formed (calculated, gas phase, 298.15 K, bond dissociation enthalpies in kJ/mol, machine-learned potential, ±2 kJ/mol)

C=NOC(=O)CSC + hydrogen, [H][H] -> dimethyl sulfide, CSC + C=NOC=O; broken C-C in C=NOC(=O)CSC 345.3, H-H in hydrogen, [H][H] 435.4; formed C-H in dimethyl sulfide, CSC 391.1, C-H in C=NOC=O 412.6; ΔH 780.7 - 803.7 = -23.0 kJ/mol

C=C(C)c1ccncn1 + hydrogen peroxide, OO -> methanol, CO + C=C(O)c1ccncn1; broken C-C in C=C(C)c1ccncn1 408.0, O-O in hydrogen peroxide, OO 209.5; formed C-O in methanol, CO 384.1, C-O in C=C(O)c1ccncn1 459.3; ΔH 617.5 - 843.4 = -225.9 kJ/mol